Isomers, calculated (isolated molecules, 298.15 K)

C14H21N3O (±0.8 kcal/mol):

isomer	ΔH relative to the lowest isomer listed (kcal/mol)
NCc1ccccc1C(=O)N[C@@H]1CC[C@@H](CN)C1	0.0
NNc1cccc(C(=O)NC2CCCCCC2)c1	20.1
CC[C@@]1(CN)CCc2cc3c(c(NN)c21)OCC3	35.6

C13H14O2S (±0.3 kcal/mol):

isomer	ΔH relative to the lowest isomer listed (kcal/mol)
C=C[C@@H](S/C=C/C(=O)O)c1ccc(C)cc1	0.0
C=C[C@@H](S/C=C\C(=O)O)c1ccc(C)cc1	0.1

C6H10S2 (±0.18 kcal/mol):

isomer	ΔH relative to the lowest isomer listed (kcal/mol)
C=C[C@@H](S)S/C=C\C	0.0
C=C[C@@H](S)S/C=C/C	0.2

C12H14OS (±0.2 kcal/mol):

isomer	ΔH relative to the lowest isomer listed (kcal/mol)
C=CO[C@@H](/C=C/c1ccccc1)SC	0.0
C=CO[C@@H](/C=C\c1ccccc1)SC	2.4

C7H10O (±0.18 kcal/mol):

isomer	ΔH relative to the lowest isomer listed (kcal/mol)
C=C/C=C/COC=C	0.0
C=C/C=C\COC=C	1.6

C5H3NOS (±0.4 kcal/mol):

isomer	ΔH relative to the lowest isomer listed (kcal/mol)
N#Cc1cscc1O	0.0
N#Cc1ccc(O)s1	2.4
C#Cc1csc(O)n1	27.4
C#Cc1coc(S)n1	39.7
C#Cc1cc(S)no1	62.9
C#Cc1cc(S)on1	64.2

C9H18O3SSi (±0.2 kcal/mol):

isomer	ΔH relative to the lowest isomer listed (kcal/mol)
C=C[C@@H](OC(=O)C[Si](C)(C)C)[S@](C)=O	0.0
C=C[C@@H](OC(=O)C[Si](C)(C)C)[S@@](C)=O	0.8

C8H9NO2 (±0.5 kcal/mol):

isomer	ΔH relative to the lowest isomer listed (kcal/mol)
CC(=O)Cc1cccnc1O	0.0
COC(=O)c1cccnc1C	2.2
CC(=O)Cc1ncccc1O	3.3
COc1ncccc1C(C)=O	12.5
COCc1ncccc1C=O	28.6